Geometry and vibrations (computed, isolated molecules, Å, at the energy minimum)

**Nc1ccc(NC(=O)COC(=O)[C@@H]2SCN[C@H]2NCCCO)cn1, C14H21N5O4S**

45
C14H21N5O4S
H 2.016 4.714 2.656
C -1.164 1.534 0.623
H 2.062 3.905 -0.289
O -1.078 -0.808 1.129
H -3.452 -7.366 0.809
N 0.607 3.138 1.061
H 1.434 -3.304 -1.238
C 2.150 4.949 1.597
H 3.625 6.563 3.013
N 0.351 2.157 -1.156
H 4.297 4.798 1.631
N 0.438 -3.150 -1.215
H 1.403 5.703 1.336
H -1.972 -2.208 -0.664
C 0.078 -1.846 -1.314
S -2.189 2.630 -0.374
H 0.996 1.171 0.547
H -0.688 -3.563 1.196
C -0.792 2.919 -1.582
C -0.763 -5.201 -1.750
C 3.530 5.534 1.368
H -1.792 -1.645 -2.339
H -2.155 -5.499 1.768
C 1.925 3.692 0.778
H -1.359 1.683 1.681
H -1.102 2.626 -2.581
H -0.108 3.841 0.909
O -1.611 -0.190 -0.961
H -0.592 3.989 -1.562
H 3.665 5.786 0.317
C -1.746 -5.385 0.775
C 0.294 1.964 0.286
N -2.798 -7.439 0.051
O 3.736 6.746 2.079
H -0.387 -5.144 -2.765
C -1.304 0.064 0.325
C -0.926 -4.323 0.463
C -0.418 -4.221 -0.835
C -1.417 -1.547 -1.322
H -3.141 -7.918 -0.764
O 0.894 -0.951 -1.445
H 0.368 1.244 -1.598
N -1.550 -6.241 -1.464
H 2.667 2.935 1.046
C -2.032 -6.332 -0.225

Harmonic vibrations (cm^-1): 11, 20, 26, 29, 41, 54, 66, 68, 82, 89, 106, 113, 137, 139, 165, 188, 222, 224, 260, 289, 302, 325, 342, 364, 379, 387, 397, 425, 432, 450, 467, 482, 492, 516, 546, 579, 589, 624, 637, 651, 654, 732, 750, 764, 770, 774, 797, 816, 844, 847, 851, 868, 882, 899, 923, 939, 960, 965, 991, 994, 1034, 1039, 1047, 1073, 1080, 1091, 1098, 1109, 1129, 1149, 1154, 1158, 1182, 1194, 1239, 1255, 1267, 1279, 1288, 1290, 1293, 1298, 1310, 1323, 1333, 1340, 1344, 1352, 1368, 1389, 1419, 1425, 1435, 1440, 1465, 1477, 1499, 1500, 1506, 1516, 1522, 1534, 1543, 1614, 1640, 1669, 1752, 1776, 2997, 3009, 3029, 3044, 3070, 3074, 3080, 3094, 3101, 3133, 3140, 3158, 3171, 3187, 3201, 3494, 3508, 3590, 3591, 3711, 3846
Zero-point energy: 9.993 eV
Entropy at 298.15 K (vibrations below 60 cm^-1 counted as 60): 699.8 J/(mol K)
Rotational constants (GHz): 0.534, 0.076, 0.073

**C=CCNc1cccc(S)c1, C9H11NS**

22
C9H11NS
C 1.413 -2.360 0.706
H -0.570 -2.407 1.520
C -1.165 2.605 0.892
S 3.006 0.417 -1.772
C -0.273 -0.692 0.254
C 2.327 -1.690 -0.104
C -2.162 0.731 -0.451
H 3.326 -2.078 -0.240
H -2.185 -0.892 0.843
H -3.241 0.575 -0.423
C -1.877 2.174 -0.146
H -0.997 3.660 1.052
H -1.849 0.517 -1.481
H 0.359 0.918 -1.028
H -2.295 2.885 -0.850
H 1.710 -3.276 1.197
C 1.929 -0.514 -0.730
C 0.639 -0.013 -0.554
C 0.130 -1.876 0.888
H -0.738 1.906 1.598
N -1.555 -0.206 0.469
H 4.069 -0.383 -1.640

Harmonic vibrations (cm^-1): 55, 65, 115, 123, 176, 194, 200, 298, 313, 396, 414, 442, 455, 542, 580, 590, 677, 693, 695, 775, 857, 864, 867, 910, 943, 950, 975, 1009, 1013, 1033, 1048, 1105, 1130, 1157, 1187, 1275, 1303, 1319, 1332, 1355, 1398, 1442, 1454, 1486, 1507, 1544, 1630, 1650, 1698, 2718, 2986, 3066, 3148, 3160, 3173, 3188, 3198, 3203, 3248, 3637
Zero-point energy: 4.833 eV
Entropy at 298.15 K (vibrations below 60 cm^-1 counted as 60): 437.7 J/(mol K)
Rotational constants (GHz): 1.365, 0.658, 0.484

**O=C(O)/C(=C/c1cnsc1/C=N/O)c1nnsn1, C8H5N5O3S2**

23
C8H5N5O3S2
H -2.193 -1.556 0.260
O -3.716 0.277 0.640
O 2.312 1.453 -2.562
C -1.327 0.280 0.630
C 1.040 -1.355 -0.776
C -1.252 -1.017 0.284
O -2.621 2.036 1.499
H -3.534 2.322 1.634
N 1.338 -3.644 0.133
H -0.509 -3.648 1.064
H 0.313 0.451 -1.812
C -2.683 0.837 0.899
C -0.044 -1.771 -0.025
C 1.192 -0.115 -1.516
N 1.092 2.913 0.406
N 0.834 0.822 1.647
S 2.205 -2.600 -0.794
S 1.923 2.006 1.514
C -0.148 1.142 0.826
N -0.019 2.316 0.125
N 2.370 0.281 -1.822
H 3.239 1.663 -2.706
C 0.187 -3.092 0.451

Harmonic vibrations (cm^-1): 27, 41, 53, 62, 74, 100, 120, 132, 173, 179, 196, 266, 299, 332, 385, 387, 409, 434, 453, 514, 544, 549, 602, 609, 619, 633, 686, 699, 741, 772, 777, 786, 816, 828, 874, 906, 949, 956, 967, 993, 1061, 1105, 1185, 1191, 1211, 1264, 1280, 1284, 1336, 1382, 1398, 1411, 1474, 1516, 1574, 1664, 1682, 1802, 3135, 3166, 3198, 3775, 3831
Zero-point energy: 3.835 eV
Entropy at 298.15 K (vibrations below 60 cm^-1 counted as 60): 544.1 J/(mol K)
Rotational constants (GHz): 0.448, 0.322, 0.232

**O=C(O)/C(=C\c1cnsc1/C=N/O)c1nnsn1, C8H5N5O3S2**

23
C8H5N5O3S2
C -1.719 1.749 -1.228
H -1.035 -0.375 2.619
S -2.969 3.075 -2.717
O 4.487 -1.531 -1.307
C -0.107 -0.785 2.245
C 1.702 -1.106 0.872
H 2.407 -0.440 -1.110
C 0.490 -0.446 0.994
H -3.412 -1.399 0.789
S 1.955 -2.067 2.260
O -2.674 -1.092 0.244
N 0.556 -1.624 3.007
N -0.774 2.462 -1.930
C -2.455 0.189 0.579
C 2.634 -1.043 -0.236
N -2.983 1.970 -1.542
N 3.722 -1.712 -0.164
H 0.682 0.968 -0.646
N -1.320 3.243 -2.797
C -1.328 0.783 -0.206
O -3.085 0.780 1.413
C -0.035 0.472 -0.004
H 5.263 -2.071 -1.135

Harmonic vibrations (cm^-1): 17, 35, 46, 55, 63, 86, 114, 124, 146, 163, 188, 244, 282, 309, 352, 390, 408, 434, 444, 525, 546, 548, 606, 628, 639, 656, 680, 712, 735, 757, 769, 799, 809, 832, 879, 918, 933, 941, 946, 993, 1050, 1070, 1190, 1206, 1232, 1285, 1286, 1325, 1349, 1384, 1410, 1447, 1481, 1491, 1563, 1662, 1674, 1815, 3140, 3180, 3205, 3751, 3836
Zero-point energy: 3.830 eV
Entropy at 298.15 K (vibrations below 60 cm^-1 counted as 60): 554.9 J/(mol K)
Rotational constants (GHz): 0.563, 0.190, 0.149